Reaction thermochemistry (calculated, gas phase, 298.15 K, from a machine-learned potential, ±0.7 kcal/mol)

reaction	heat of reaction (kcal/mol)	ΔG (kcal/mol)
CC(=O)Nc1ccc(F)nn1 + chlorine, ClCl ⇌ O=C(CCl)Nc1ccc(F)nn1 + hydrogen chloride, Cl	-25.7	-24.6
CC(=O)Nc1ccc(F)nn1 + methane, C ⇌ ethane, CC + O=CNc1ccc(F)nn1	9.3	9.2
CC(=O)Nc1ccc(F)nn1 + water, O ⇌ acetic acid, CC(=O)O + Nc1ccc(F)nn1	1.9	0.6
CC(=O)Nc1ccc(F)nn1 + nitric acid, O[N+](=O)[O-] ⇌ CC(=O)Nc1cc([N+](=O)[O-])c(F)nn1 + water, O	-19.0	-17.8
CC(=O)Nc1ccc(F)nn1 + nitric acid, O[N+](=O)[O-] ⇌ CC(=O)Nc1nnc(F)cc1[N+](=O)[O-] + water, O	-18.8	-16.9
CC(=O)Nc1ccc(F)nn1 + chlorine, ClCl ⇌ CC(=O)Nc1nnc(F)cc1Cl + hydrogen chloride, Cl	-23.0	-21.8
CC(=O)Nc1ccc(F)nn1 + chlorine, ClCl ⇌ CC(=O)Nc1cc(Cl)c(F)nn1 + hydrogen chloride, Cl	-25.8	-25.3
Cc1cc2cccc(C(C)(C)C)c2[nH]1 + chlorine, ClCl ⇌ Cc1cc2cc(Cl)cc(C(C)(C)C)c2[nH]1 + hydrogen chloride, Cl	-30.0	-29.6
Cc1cc2cccc(C(C)(C)C)c2[nH]1 + chlorine, ClCl ⇌ CC(C)(C)c1cccc2cc(CCl)[nH]c12 + hydrogen chloride, Cl	-27.3	-26.6
Cc1cc2cccc(C(C)(C)C)c2[nH]1 + chlorine, ClCl ⇌ Cc1cc2cccc(C(C)(C)CCl)c2[nH]1 + hydrogen chloride, Cl	-28.6	-28.0
Cc1cc2cccc(C(C)(C)C)c2[nH]1 + nitric acid, O[N+](=O)[O-] ⇌ Cc1[nH]c2c(C(C)(C)C)cccc2c1[N+](=O)[O-] + water, O	-32.4	-30.7
Cc1cc2cccc(C(C)(C)C)c2[nH]1 + nitric acid, O[N+](=O)[O-] ⇌ Cc1cc2c([N+](=O)[O-])ccc(C(C)(C)C)c2[nH]1 + water, O	-32.4	-30.9
CCNS(=O)(=O)c1cccc(S)c1 + chlorine, ClCl ⇌ CCNS(=O)(=O)c1ccc(Cl)c(S)c1 + hydrogen chloride, Cl	-28.7	-27.9
CCNS(=O)(=O)c1cccc(S)c1 + nitric acid, O[N+](=O)[O-] ⇌ CCNS(=O)(=O)c1cc(S)cc([N+](=O)[O-])c1 + water, O	-27.9	-26.3
CCNS(=O)(=O)c1cccc(S)c1 + chlorine, ClCl ⇌ O=S(=O)(NCCCl)c1cccc(S)c1 + hydrogen chloride, Cl	-28.5	-27.3
CCNS(=O)(=O)c1cccc(S)c1 + nitric acid, O[N+](=O)[O-] ⇌ CCNS(=O)(=O)c1cc(S)ccc1[N+](=O)[O-] + water, O	-24.8	-22.9
CCNS(=O)(=O)c1cccc(S)c1 + chlorine, ClCl ⇌ CC(Cl)NS(=O)(=O)c1cccc(S)c1 + hydrogen chloride, Cl	-32.2	-31.0
CCNS(=O)(=O)c1cccc(S)c1 + methane, C ⇌ ethane, CC + CNS(=O)(=O)c1cccc(S)c1	4.6	3.6
CCNS(=O)(=O)c1cccc(S)c1 + chlorine, ClCl ⇌ CCNS(=O)(=O)c1cc(S)cc(Cl)c1 + hydrogen chloride, Cl	-28.2	-27.6
N#CCC1C=CC=CC=C1 + hydrogen chloride, Cl ⇌ N#CCC1C=CC=CC(Cl)C1	-8.4	2.2
N#CCC1C=CC=CC=C1 + chlorine, ClCl ⇌ N#CC(Cl)C1C=CC=CC=C1 + hydrogen chloride, Cl	-24.0	-23.3
N#CCC1C=CC=CC=C1 + chlorine, ClCl ⇌ N#CCC1(Cl)C=CC=CC=C1 + hydrogen chloride, Cl	-28.1	-27.2
N#CCC1C=CC=CC=C1 + ethylene, C=C ⇌ N#CCC1C=CC2C=CC1CC2	-29.3	-15.6
N#CCC1C=CC=CC=C1 + hydrogen bromide, Br ⇌ N#CCC1C=CCC(Br)C=C1	-5.4	5.3
N#CCC1C=CC=CC=C1 + methane, C ⇌ hydrogen cyanide, C#N + CCC1C=CC=CC=C1	9.7	9.3
N#CCC1C=CC=CC=C1 + water, O ⇌ N#CCC1C=CC=CCC1O	-4.1	7.2
N#CCC1C=CC=CC=C1 + hydrogen chloride, Cl ⇌ N#CCC1C=CC=CCC1Cl	-7.9	2.8
NC(=O)CSCC(N)=O + water, O ⇌ ammonia, N + NC(=O)CSCC(=O)O	3.2	3.3
NC(=O)CSCC(N)=O + methane, C ⇌ acetamide, CC(N)=O + CSCC(N)=O	4.3	-0.2
NC(=O)CSCC(N)=O + hydrogen peroxide, OO ⇌ NC(=O)CS(=O)CC(N)=O + water, O	-53.8	-51.8
NC(=O)CSCC(N)=O + chlorine, ClCl ⇌ NC(=O)CSC(Cl)C(N)=O + hydrogen chloride, Cl	-25.6	-25.0
NC(=O)CSCC(N)=O + methane, C ⇌ CCSCC(N)=O + formamide, NC=O	9.6	6.3
C#CN1CCC(CO)CC1=O + chlorine, ClCl ⇌ C#CN1CC(Cl)C(CO)CC1=O + hydrogen chloride, Cl	-30.1	-29.3
C#CN1CCC(CO)CC1=O + hydrogen, [H][H] ⇌ C=CN1CCC(CO)CC1=O	-50.9	-41.5
C#CN1CCC(CO)CC1=O ⇌ C#CN1CCC(C=O)CC1=O + hydrogen, [H][H]	18.6	9.8
C#CN1CCC(CO)CC1=O + chlorine, ClCl ⇌ C#CN1CCC(C(O)Cl)CC1=O + hydrogen chloride, Cl	-33.7	-32.8
C#CN1CCC(CO)CC1=O + methane, C ⇌ C#CN1CCC(C)CC1=O + methanol, CO	5.5	3.6
C#CN1CCC(CO)CC1=O ⇌ C#CN1CCC(=C)CC1=O + water, O	7.7	-3.4